Conformers of CC(=O)Oc1ccc2cc(C(=O)O)oc2c1, calculated (gas phase, atoms numbered as in the SMILES, hydrogens last, ±0.004 eV)

{"conformer": "1", "shape": "C1-C2-O4-C5 178°; C2-O4-C5-C6 -69°; C9-C10-C11-O12 0°; C10-C11-O13-H23 -180°", "delta_e_ev": 0.000}
{"conformer": "2", "shape": "C1-C2-O4-C5 179°; C2-O4-C5-C6 -68°; C9-C10-C11-O12 179°; C10-C11-O13-H23 180°", "delta_e_ev": 0.001}
{"conformer": "3", "shape": "C1-C2-O4-C5 -179°; C2-O4-C5-C6 -127°; C9-C10-C11-O12 0°; C10-C11-O13-H23 -1°", "delta_e_ev": 0.069}
{"conformer": "4", "shape": "C1-C2-O4-C5 0°; C2-O4-C5-C6 -93°; C9-C10-C11-O12 0°; C10-C11-O13-H23 -180°", "delta_e_ev": 0.175}
{"conformer": "5", "shape": "C1-C2-O4-C5 -1°; C2-O4-C5-C6 -92°; C9-C10-C11-O12 179°; C10-C11-O13-H23 180°", "delta_e_ev": 0.177}